Conformers (calculated, gas phase, atoms numbered as in the SMILES, hydrogens last, machine-learned potential, ±0.1 kcal/mol):

**FC(F)(F)n1cc(/N=C\c2cnns2)c2ccccc21**

| conformer | shape | energy above the lowest (kcal/mol) |
| --- | --- | --- |
| 1 | F1-C2-N5-C6 147°; C6-C7-N8-C9 102°; N8-C9-C10-C11 177° | 0.00 |
| 2 | F1-C2-N5-C6 -17°; C6-C7-N8-C9 98°; N8-C9-C10-C11 177° | 0.06 |
| 3 | F1-C2-N5-C6 -145°; C6-C7-N8-C9 87°; N8-C9-C10-C11 177° | 0.09 |
| 4 | F1-C2-N5-C6 99°; C6-C7-N8-C9 -134°; N8-C9-C10-C11 26° | 2.25 |
| 5 | F1-C2-N5-C6 14°; C6-C7-N8-C9 -133°; N8-C9-C10-C11 27° | 2.25 |

**FC(F)(F)n1ccnc1NCC1CCC1**

| conformer | shape | energy above the lowest (kcal/mol) |
| --- | --- | --- |
| 1 | F1-C2-N5-C6 96°; N8-C9-N10-C11 13°; C9-N10-C11-C12 73°; N10-C11-C12-C13 170° | 0.00 |
| 2 | F1-C2-N5-C6 145°; N8-C9-N10-C11 -11°; C9-N10-C11-C12 178°; N10-C11-C12-C13 66° | 0.31 |
| 3 | F1-C2-N5-C6 -95°; N8-C9-N10-C11 -8°; C9-N10-C11-C12 81°; N10-C11-C12-C13 172° | 0.65 |
| 4 | F1-C2-N5-C6 -26°; N8-C9-N10-C11 14°; C9-N10-C11-C12 86°; N10-C11-C12-C13 -176° | 0.72 |
| 5 | F1-C2-N5-C6 -26°; N8-C9-N10-C11 11°; C9-N10-C11-C12 89°; N10-C11-C12-C13 -51° | 0.82 |

**FC(F)(F)n1nncc1S**

| conformer | shape | energy above the lowest (kcal/mol) |
| --- | --- | --- |
| 1 | F1-C2-N5-N6 3°; C8-C9-S10-H12 -122° | 0.00 |
| 2 | F1-C2-N5-N6 99°; C8-C9-S10-H12 -22° | 0.71 |

**FC(F)(F)n1nnnc1Cc1cc[nH]c1**

| conformer | shape | energy above the lowest (kcal/mol) |
| --- | --- | --- |
| 1 | F1-C2-N5-N6 153°; N8-C9-C10-C11 110°; C9-C10-C11-C12 -57° | 0.00 |
| 2 | F1-C2-N5-N6 -42°; N8-C9-C10-C11 -109°; C9-C10-C11-C12 -145° | 0.35 |
| 3 | F1-C2-N5-N6 -29°; N8-C9-C10-C11 92°; C9-C10-C11-C12 142° | 0.81 |
| 4 | F1-C2-N5-N6 144°; N8-C9-C10-C11 -92°; C9-C10-C11-C12 -141° | 0.82 |
| 5 | F1-C2-N5-N6 -102°; N8-C9-C10-C11 -89°; C9-C10-C11-C12 -134° | 0.86 |

**FC(F)(F)n1nnnc1Cl**

| conformer | shape | energy above the lowest (kcal/mol) |
| --- | --- | --- |
| 1 | F1-C2-N5-N6 0° | 0.00 |
| 2 | F1-C2-N5-N6 -180° | 0.84 |

**FC(F)(/N=N/[C@@]12CCCC[C@H]1SCOC2)n1ncnn1**

| conformer | shape | energy above the lowest (kcal/mol) |
| --- | --- | --- |
| 1 | F1-C2-N4-N5 117°; N4-N5-C6-C7 79°; F1-C2-N16-N17 156°; N5 on C6 axial; C15 on C6 equatorial; S12 on C11 equatorial; N5 on C6 axial; C7 on C6 equatorial; C10 on C11 equatorial | 0.00 |
| 2 | F1-C2-N4-N5 -127°; N4-N5-C6-C7 76°; F1-C2-N16-N17 40°; N5 on C6 axial; C15 on C6 equatorial; S12 on C11 equatorial; N5 on C6 axial; C7 on C6 equatorial; C10 on C11 equatorial | 0.02 |
| 3 | F1-C2-N4-N5 128°; N4-N5-C6-C7 82°; F1-C2-N16-N17 -45°; N5 on C6 axial; C15 on C6 equatorial; S12 on C11 equatorial; N5 on C6 axial; C7 on C6 equatorial; C10 on C11 equatorial | 0.57 |
| 4 | F1-C2-N4-N5 143°; N4-N5-C6-C7 81°; F1-C2-N16-N17 45°; N5 on C6 axial; C15 on C6 equatorial; S12 on C11 equatorial; N5 on C6 axial; C7 on C6 equatorial; C10 on C11 equatorial | 2.79 |
| 5 | F1-C2-N4-N5 146°; N4-N5-C6-C7 78°; F1-C2-N16-N17 56°; N5 on C6 axial; C15 on C6 equatorial; S12 on C11 equatorial; N5 on C6 axial; C7 on C6 equatorial; C10 on C11 equatorial | 2.82 |